Reaction energies, calculated (isolated molecules, 298.15 K, machine-learned potential, ±0.7 kcal/mol)

reaction: type; reaction enthalpy (kcal/mol); ΔG (kcal/mol); log10 K
- C=CCC(=O)c1cccc(OC(C)=O)c1 + O[N+](=O)[O-] (nitric acid) -> C=CCC(=O)c1ccc([N+](=O)[O-])c(OC(C)=O)c1 + O (water): nitration of the aromatic ring with nitric acid; -25.5; -23.4; 17.2
- C=CCC(=O)c1cccc(OC(C)=O)c1 + O (water) -> C=CCC(O)(O)c1cccc(OC(C)=O)c1: hydration of the carbonyl group; -5.8; 6.3; -4.6
- C=CCC(=O)c1cccc(OC(C)=O)c1 + CO (methanol) -> C=CCC(O)(OC)c1cccc(OC(C)=O)c1: addition of methanol to the carbonyl group; -10.1; 3.4; -2.5
- C=CCC(=O)c1cccc(OC(C)=O)c1 + CN (methylamine) -> C=CCC(=NC)c1cccc(OC(C)=O)c1 + O (water): imine formation with methylamine; -1.2; 0.6; -0.5
- C=CCC(=O)c1cccc(OC(C)=O)c1 + [H][H] (hydrogen) -> C=CCC(O)c1cccc(OC(C)=O)c1: hydrogenation of the C=O bond; -14.0; -4.7; 3.5
- C=CCC(=O)c1cccc(OC(C)=O)c1 + O (water) -> C=CCC(=O)c1cccc(O)c1 + CC(=O)O (acetic acid): hydrolysis of the C(=O)-O bond; -2.7; -4.0; 2.9
- C=CCC(=O)c1cccc(OC(C)=O)c1 + NO (hydroxylamine) -> C=CCC(=NO)c1cccc(OC(C)=O)c1 + O (water): oxime formation; -11.1; -9.0; 6.6
- C=CCC(=O)c1cccc(OC(C)=O)c1 + O (water) -> CC(=O)Oc1cccc(C(=O)CCCO)c1: addition of water to the C=C bond; -10.4; 1.7; -1.3
- CC(=O)COc1cccc(O)c1 + ClCl (chlorine) -> CC(=O)COc1cc(O)cc(Cl)c1 + Cl (hydrogen chloride): chlorination of the aromatic ring; -28.8; -28.3; 20.8
- CC(=O)COc1cccc(O)c1 + O (water) -> CC(O)(O)COc1cccc(O)c1: hydration of the carbonyl group; -6.8; 5.0; -3.6
- CC(=O)COc1cccc(O)c1 + ClCl (chlorine) -> CC(=O)C(Cl)Oc1cccc(O)c1 + Cl (hydrogen chloride): chlorination of a saturated carbon; -29.5; -29.2; 21.4
- CC(=O)COc1cccc(O)c1 + [H][H] (hydrogen) -> CC(O)COc1cccc(O)c1: hydrogenation of the C=O bond; -16.8; -8.0; 5.9
- CC(=O)COc1cccc(O)c1 + O[N+](=O)[O-] (nitric acid) -> CC(=O)COc1cc(O)ccc1[N+](=O)[O-] + O (water): nitration of the aromatic ring with nitric acid; -25.6; -24.5; 18.0
- CC(=O)COc1cccc(O)c1 + CO (methanol) -> COC(C)(O)COc1cccc(O)c1: addition of methanol to the carbonyl group; -9.9; 3.4; -2.5
- CC(=O)COc1cccc(O)c1 + C (methane) -> CC(C)=O (acetone) + COc1cccc(O)c1: exchange of groups with methane; 3.0; 0.3; -0.2
- CC(=O)COc1cccc(O)c1 + ClCl (chlorine) -> O=C(CCl)COc1cccc(O)c1 + Cl (hydrogen chloride): chlorination of a saturated carbon; -23.7; -22.9; 16.8
- CC#C[SiH2]OCNC(C)=O + ClCl (chlorine) -> CC#C[SiH2]OC(Cl)NC(C)=O + Cl (hydrogen chloride): chlorination of a saturated carbon; -32.8; -32.8; 24.0
- CC#C[SiH2]OCNC(C)=O + C (methane) -> C#C[SiH2]OCNC(C)=O + CC (ethane): exchange of groups with methane; 9.5; 9.3; -6.8
- CC#C[SiH2]OCNC(C)=O + [H][H] (hydrogen) -> CC=C[SiH2]OCNC(C)=O: hydrogenation of the C#C bond to C=C; -30.3; -22.0; 16.2
- CC#C[SiH2]OCNC(C)=O + ClCl (chlorine) -> CC(=O)NCO[SiH2]C#CCCl + Cl (hydrogen chloride): chlorination of a saturated carbon; -21.9; -21.0; 15.4
- CC#C[SiH2]OCNC(C)=O + O (water) -> CC#C[SiH2]OCN + CC(=O)O (acetic acid): hydrolysis of the C(=O)-N bond; 2.2; -0.2; 0.2
- OCCn1cncn1 -> O=CCn1cncn1 + [H][H] (hydrogen): loss of hydrogen from the alcohol; 22.4; 12.7; -9.3
- OCCn1cncn1 + ClCl (chlorine) -> OCCn1ncnc1Cl + Cl (hydrogen chloride): chlorination of the aromatic ring; -26.5; -25.8; 18.9
- OCCn1cncn1 + C (methane) -> CCn1cncn1 + CO (methanol): exchange of groups with methane; 7.2; 4.5; -3.3
- OCCn1cncn1 + O[N+](=O)[O-] (nitric acid) -> O=[N+]([O-])c1ncn(CCO)n1 + O (water): nitration of the aromatic ring with nitric acid; -21.7; -20.5; 15.0
- OCCn1cncn1 + O[N+](=O)[O-] (nitric acid) -> O=[N+]([O-])c1ncnn1CCO + O (water): nitration of the aromatic ring with nitric acid; -19.8; -18.2; 13.4
- OCCn1cncn1 + ClCl (chlorine) -> OCCn1cnc(Cl)n1 + Cl (hydrogen chloride): chlorination of the aromatic ring; -26.7; -26.2; 19.2
- OCCn1cncn1 + C (methane) -> CCO (ethanol) + Cn1cncn1: exchange of groups with methane; 6.3; 3.4; -2.5
- OCCn1cncn1 -> C=Cn1cncn1 + O (water): loss of water; 9.7; -1.6; 1.2